Relaxed molecules, calculated positions (Å). Atoms in no particular order

atom x y z
O1 -1.112 -2.065 0.070
N2 -0.333 -0.899 -0.111
C3 -1.060 0.020 -0.625
H4 -0.683 4.472 -1.994
C5 -1.170 2.384 -1.450
H6 1.343 -3.608 1.715
H7 -2.108 -0.155 -0.850
O8 -0.971 -4.095 0.913
H9 1.623 -2.485 0.349
C10 -0.494 1.316 -0.909
C11 -0.348 3.529 -1.592
O12 0.043 -1.391 2.818
H13 1.755 3.991 -1.147
C14 0.928 3.302 -1.156
S15 1.144 1.710 -0.571
C16 0.975 -2.738 1.180
H17 -2.212 2.339 -1.726
N18 1.036 -1.597 2.141
C19 -0.443 -3.039 0.740
O20 2.087 -0.989 2.206

Bonds of each atom but hydrogen, with their lengths:
O1: N2 1.414, C19 1.358
N2: O1 1.414, C3 1.280
C3: N2 1.280, H7 1.086, C10 1.442
C5: C10 1.375, C11 1.417, H17 1.079
O8: C19 1.193
C10: C3 1.442, C5 1.375, S15 1.718
C11: H4 1.078, C5 1.417, C14 1.367
O12: N18 1.219
C14: C11 1.367, H13 1.076, S15 1.710
S15: C10 1.718, C14 1.710
C16: H6 1.086, H9 1.084, N18 1.493, C19 1.515
N18: O12 1.219, C16 1.493, O20 1.216
C19: O1 1.358, O8 1.193, C16 1.515
O20: N18 1.216

Double bonds: N2=C3, O8=C19, N18=O20
Aromatic bonds: C5:C10, C5:C11, C10:S15, C11:C14, C14:S15

N2=C3 E: O1 and C10 on opposite sides

SMILES: O=C(C[N+](=O)[O-])O/N=C/c1cccs1

Atoms in the order of the SMILES: O8, C19, C16, N18, O20, O12, O1, N2, C3, C10, C5, C11, C14, S15

atom x y z
C1 -2.032 -1.364 0.495
O2 -0.650 -0.393 -1.645
H3 1.260 1.204 -2.801
O4 -3.207 -1.625 0.534
C5 1.674 1.394 -1.815
C6 -0.630 0.349 -0.682
H7 2.404 2.198 -1.892
N8 1.372 -1.769 1.149
C9 0.328 -2.136 0.811
H10 0.454 2.088 1.734
C11 -1.018 -2.509 0.392
H12 -1.385 -3.344 0.983
H13 -2.345 0.740 0.547
C14 1.157 1.840 0.939
H15 2.160 0.490 -1.451
H16 1.606 0.866 1.131
P17 0.328 1.930 -0.700
H18 -0.989 -2.808 -0.656
C19 -1.502 0.050 0.532
H20 1.938 2.600 0.949
H21 -0.923 0.198 1.445

Bonds of each atom but hydrogen, with their lengths:
C1: O4 1.204, C11 1.533, C19 1.511
O2: C6 1.216
O4: C1 1.204
C5: H3 1.086, H7 1.089, H15 1.089, P17 1.828
C6: O2 1.216, P17 1.849, C19 1.524
N8: C9 1.157
C9: N8 1.157, C11 1.458
C11: C1 1.533, C9 1.458, H12 1.087, H18 1.090
C14: H10 1.090, H16 1.090, P17 1.839, H20 1.090
P17: C5 1.828, C6 1.849, C14 1.839
C19: C1 1.511, C6 1.524, H13 1.089, H21 1.091

Double bonds: C1=O4, O2=C6
Triple bond: N8#C9

SMILES: CP(C)C(=O)CC(=O)CC#N

Atoms in the order of the SMILES: C5, P17, C14, C6, O2, C19, C1, O4, C11, C9, N8